Calculated forces (eV/Å, ±0.009) and positions (Å), a distorted molecule. Atoms in the order of the SMILES, hydrogens last

Nc1ccc(/C=C/C=C/C=C/F)cc1

Energy above the relaxed shape: 0.65 eV

{"atoms": ["N", "C", "C", "C", "C", "C", "C", "C", "C", "C", "C", "F", "C", "C", "H", "H", "H", "H", "H", "H", "H", "H", "H", "H", "H", "H"],
 "forces": [[-0.02, 0.0, -0.01], [-0.01, 0.01, 0.03], [0.01, 0.0, -0.01], [0.03, 0.0, -0.03], [0.04, 0.02, 0.03], [0.07, -0.04, -0.13], [0.16, 0.08, 0.02], [-2.87, -0.68, 0.86], [9.71, 4.52, 1.1], [-1.46, -1.11, -0.93], [0.16, 0.1, 0.06], [-0.04, 0.05, 0.11], [-0.01, 0.0, -0.01], [-0.01, -0.01, -0.02], [0.01, 0.0, 0.0], [0.02, 0.0, 0.01], [0.0, -0.01, -0.01], [-0.03, 0.0, 0.02], [-0.01, 0.0, 0.0], [0.01, 0.0, 0.0], [-0.22, 0.06, 0.28], [-5.58, -2.85, -1.08], [0.03, -0.15, -0.3], [0.02, 0.01, 0.01], [0.0, 0.0, 0.0], [0.0, 0.0, 0.0]],
 "positions": [[0.74, -2.42, -4.83], [0.72, -1.71, -3.63], [-0.42, -1.72, -2.82], [-0.43, -1.07, -1.6], [0.7, -0.38, -1.14], [0.74, 0.33, 0.14], [-0.25, 0.43, 1.04], [-0.12, 1.17, 2.28], [-1.21, 1.22, 3.18], [-0.95, 2.02, 4.43], [-1.93, 2.12, 5.32], [-1.77, 2.81, 6.46], [1.83, -0.38, -1.95], [1.85, -1.04, -3.17], [1.41, -2.08, -5.5], [-0.16, -2.55, -5.25], [-1.31, -2.25, -3.16], [-1.33, -1.09, -1.01], [1.68, 0.83, 0.36], [-1.21, -0.05, 0.86], [0.83, 1.65, 2.46], [-2.05, 0.8, 3.02], [-0.01, 2.51, 4.64], [-2.91, 1.68, 5.24], [2.72, 0.14, -1.62], [2.75, -1.03, -3.78]]}